Computed enthalpies of isomers (gas phase, 298.15 K, machine-learned potential, ±0.013 eV)

C7H7N:

isomer,enthalpy above the lowest of these (eV)
C#CC/C=N/CC#C,0.000
C#CC/C=N\CC#C,0.113

C2H6BNO2:

isomer,enthalpy above the lowest of these (eV)
N=CCB(O)O,0.000
N/C=C\B(O)O,0.025
CC(=N)B(O)O,0.080
OB(O)N1CC1,0.434
OB(O)[C@H]1CN1,0.907
NCBC(=O)O,3.346
NC(=O)BCO,3.504
CBC[N+](=O)[O-],5.863

C15H21N5O:

isomer,enthalpy above the lowest of these (eV)
CCO[C@H]1[C@H]2NCN[C@H]2C[C@H]1C#Cc1ncc(CC)nn1,0.000
CCO[C@H]1[C@H]2NCN[C@H]2C[C@@H]1C#Cc1ncc(CC)nn1,0.013
CCO[C@H]1[C@H]2NCN[C@@H]2C[C@@H]1C#Cc1ncc(CC)nn1,0.540
CCO[C@H]1[C@H]2NCN[C@@H]2C[C@H]1C#Cc1ncc(CC)nn1,0.546